**Calculated electron affinities of radicals (gas phase, 298.15 K, from a machine-learned potential, ±0.02 eV)**

| radical | anion | electron affinity (eV) |
| --- | --- | --- |
| CSC[N]C(=O)C(N)S(C)(=O)=O | CSC[N-]C(=O)C(N)S(C)(=O)=O | 3.635 |
| CSCNC(=O)[C](N)S(C)(=O)=O | CSCNC(=O)[C-](N)S(C)(=O)=O | 2.252 |
| [CH2]S(=O)(=O)C(N)C(=O)NCSC | [CH2-]S(=O)(=O)C(N)C(=O)NCSC | 2.855 |
| CSC[N]C(=O)C(N)SC | CSC[N-]C(=O)C(N)SC | 3.243 |
| CSCNC(=O)[C](N)SC | CSCNC(=O)[C-](N)SC | 1.492 |
| CSC[N]C(=O)C(N)[N+](=O)[O-] | CSC[N-]C(=O)C(N)[N+](=O)[O-] | 3.528 |